Distorted molecules: computed positions (Å) and forces (meV/Å, ±9); atoms in the order of the SMILES, hydrogens last

COC(CCl)(CC(N)=O)OC

Energy above the relaxed shape: 367 meV

atom x y z Fx Fy Fz
C1 -1.298 -0.660 1.591 832 -262 -2050
O2 0.134 -0.734 1.365 -43 -202 -81
C3 0.607 -0.277 0.107 -2597 2 -255
C4 2.034 -0.641 0.151 2020 -750 -604
Cl5 3.028 0.010 -1.231 -559 -65 567
C6 -0.084 -0.973 -1.090 651 -865 -424
C7 -1.499 -0.645 -1.511 -3056 -1562 765
N8 -1.806 0.659 -1.759 2062 -136 401
O9 -2.389 -1.544 -1.580 2317 1963 -127
O10 0.358 1.101 -0.030 177 -394 -643
C11 1.025 1.904 0.897 -720 301 1605
H12 -1.823 -1.406 0.962 250 345 432
H13 -1.434 -0.865 2.617 -185 -98 1026
H14 -1.624 0.331 1.303 -310 199 210
H15 2.189 -1.727 0.091 -326 447 168
H16 2.477 -0.274 1.059 233 116 259
H17 0.528 -0.759 -1.981 37 -30 286
H18 -0.012 -2.079 -0.916 -288 1028 -152
H19 -2.728 0.939 -1.937 -1176 -72 -215
H20 -1.158 1.365 -1.425 -157 -313 -207
H21 2.090 1.959 0.750 396 37 -283
H22 0.816 1.544 1.928 258 123 -517
H23 0.568 2.884 0.829 183 189 -159

Bond to hydrogen, length, relaxed length, force on H away from its neighbour:
C1–H12 1.108 1.088 -596
C1–H13 1.055 1.086 1041
C1–H14 1.082 1.090 220
C4–H15 1.099 1.085 -497
C4–H16 1.075 1.085 354
C6–H17 1.102 1.092 -217
C6–H18 1.122 1.087 -1055
N8–H19 0.980 1.004 1125
N8–H20 1.015 1.005 -386
C11–H21 1.077 1.090 432
C11–H22 1.112 1.090 -568
C11–H23 1.083 1.086 104

Clc1ccc([SiH2]CCc2ccccc2)cc1

Energy above the relaxed shape: 378 meV

atom x y z Fx Fy Fz
Cl1 -2.551 -0.317 -4.069 0 -7 -3
C2 -1.660 0.403 -2.769 2 25 19
C3 -2.343 1.110 -1.787 6 -18 -15
C4 -1.620 1.673 -0.743 -22 20 25
C5 -0.228 1.541 -0.658 -12 -8 -7
Si6 0.700 2.229 0.805 -1 9 15
C7 0.234 1.351 2.400 -4 8 -27
C8 0.924 -0.006 2.613 -194 -34 -10
C9 0.730 -0.959 1.462 2296 141 -130
C10 -0.465 -1.421 1.045 -5155 2218 3602
C11 -0.741 -2.235 0.020 565 -1406 -1890
C12 0.352 -2.682 -0.718 -9 -285 -391
C13 1.630 -2.273 -0.365 64 -3 10
C14 1.816 -1.416 0.717 427 91 33
C15 0.422 0.831 -1.671 21 7 0
C16 -0.282 0.262 -2.727 -12 -17 -15
H17 -3.417 1.213 -1.845 8 2 3
H18 -2.161 2.222 0.019 11 -11 -13
H19 2.152 2.086 0.550 -5 4 1
H20 0.372 3.665 0.954 3 -7 1
H21 0.459 2.011 3.242 5 -11 -2
H22 -0.853 1.222 2.398 3 -3 5
H23 1.993 0.153 2.761 -19 -32 -46
H24 0.546 -0.464 3.530 -15 -4 2
H25 -1.406 -1.042 1.669 1935 -775 -1272
H26 -1.741 -2.547 -0.250 6 128 162
H27 0.202 -3.343 -1.560 62 -15 -34
H28 2.487 -2.618 -0.930 -29 7 12
H29 2.814 -1.094 0.985 63 -23 -37
H30 1.496 0.704 -1.634 -4 -3 0
H31 0.228 -0.294 -3.500 -1 1 -2

Bond to hydrogen, length, relaxed length, force on H away from its neighbour:
C3–H17 1.080 1.080 -8
C4–H18 1.084 1.084 -20
Si6–H19 1.481 1.481 -5
Si6–H20 1.481 1.481 -7
C7–H21 1.093 1.093 -7
C7–H22 1.095 1.095 -3
C8–H23 1.091 1.091 -30
C8–H24 1.092 1.092 9
C10–H25 1.191 1.083 -2442
C11–H26 1.082 1.082 -83
C12–H27 1.081 1.081 27
C13–H28 1.083 1.083 -31
C14–H29 1.082 1.082 42
C15–H30 1.082 1.082 -4
C16–H31 1.080 1.080 0

CO/C=C\N(C)CCl

Energy above the relaxed shape: 2725 meV

atom x y z Fx Fy Fz
C1 -1.236 1.492 -2.132 1027 -1279 812
O2 -0.215 0.636 -1.734 -148 -2153 -824
C3 0.609 1.058 -0.809 2466 725 5238
C4 1.001 0.320 0.432 2173 15500 -8529
N5 0.774 -0.801 0.790 -3768 -10150 2638
C6 0.933 -1.008 2.169 1712 -4516 1624
C7 -0.272 -1.494 0.187 -1698 -1080 992
Cl8 -1.976 -0.836 0.672 -38 352 144
H9 -1.719 0.930 -2.842 -1132 -381 -2303
H10 -0.825 2.404 -2.331 951 2480 -1614
H11 -1.902 1.675 -1.381 -1841 164 2433
H12 0.905 2.178 -0.884 -223 -2035 317
H13 1.738 0.947 0.967 -520 -598 -130
H14 1.034 -2.166 2.214 -303 1703 622
H15 0.188 -0.723 2.925 -48 538 -785
H16 1.944 -0.682 2.380 -78 394 647
H17 -0.462 -2.515 0.574 999 603 -576
H18 -0.348 -1.333 -0.860 466 -268 -711

Bond to hydrogen, length, relaxed length, force on H away from its neighbour:
C1–H9 1.026 1.086 2335
C1–H10 1.020 1.092 2916
C1–H11 1.020 1.091 3022
C3–H12 1.161 1.084 -2041
C4–H13 1.106 1.081 -749
C6–H14 1.163 1.088 -1698
C6–H15 1.099 1.095 -368
C6–H16 1.083 1.087 172
C7–H17 1.108 1.083 -928
C7–H18 1.062 1.079 627

CC(=O)OC[C@H](N=O)[C@@H]1CO1

Energy above the relaxed shape: 1330 meV

atom x y z Fx Fy Fz
C1 0.476 3.279 1.034 -1212 3233 1361
C2 0.815 1.933 0.707 3727 1413 -2618
O3 1.810 1.686 0.004 -1901 -596 1245
O4 -0.018 1.097 1.224 -559 -1298 240
C5 0.290 -0.206 0.846 -706 -4031 5109
C6 -0.204 -0.592 -0.438 2455 -1487 -4587
N7 -1.598 -0.511 -0.600 -2673 706 278
O8 -1.994 0.558 -1.040 354 -479 176
C9 0.207 -2.064 -0.849 -482 461 104
C10 -0.823 -3.088 -1.254 -902 445 -2406
O11 -0.305 -3.047 0.012 403 -783 1919
H12 -0.492 3.574 0.612 -147 -495 173
H13 0.348 3.374 2.157 346 161 -1310
H14 1.137 4.034 0.585 242 -620 632
H15 -0.320 -0.893 1.630 1375 1534 -1511
H16 1.357 -0.502 1.013 -857 686 -417
H17 0.248 0.042 -1.216 -10 106 134
H18 1.246 -2.249 -1.166 -504 434 219
H19 -1.893 -2.717 -1.361 1492 -726 130
H20 -0.508 -3.957 -1.933 -439 1334 1127

Bond to hydrogen, length, relaxed length, force on H away from its neighbour:
C1–H12 1.096 1.088 -70
C1–H13 1.134 1.087 -1323
C1–H14 1.099 1.083 -538
C5–H15 1.208 1.087 -2548
C5–H16 1.120 1.088 -1060
C6–H17 1.101 1.091 -38
C9–H18 1.102 1.085 -611
C10–H19 1.138 1.082 -1652
C10–H20 1.147 1.082 -1799